## Reaction thermochemistry (computed, isolated molecules, 298.15 K, machine-learned potential, ±2 kJ/mol)

reaction: heat of reaction (kJ/mol); ΔG (kJ/mol)
- C#CCC(C)(C)Cl = C#CCC(=C)C + Cl (hydrogen chloride): 76; 29
- C#CCC(C)(C)Cl + ClCl (chlorine) = C#CCC(C)(Cl)CCl + Cl (hydrogen chloride): -113; -111
- C#CCC(C)(C)Cl + C (methane) = C#CCC (ethylacetylene) + CC(C)Cl: 25; 14
- C#CCC(C)(C)Cl + O (water) = C#CCC(C)(C)O + Cl (hydrogen chloride): 14; 16
- C#Cc1cscc1C=O + ClCl (chlorine) = C#Cc1csc(Cl)c1C=O + Cl (hydrogen chloride): -95; -93
- C#Cc1cscc1C=O + CN (methylamine) = C#Cc1cscc1C=NC + O (water): -25; -20
- C#Cc1cscc1C=O + C (methane) = C#C (acetylene) + Cc1cscc1C=O: 26; 27
- C#Cc1cscc1C=O + O (water) = C#Cc1cscc1C(O)O: -18; 29
- C=CC[SiH2]OC + C (methane) = C=CC (propene) + CO[SiH2]C: 2; -5
- C=CC[SiH2]OC + C=CC=C (1,3-butadiene) = CO[SiH2]CC1CC=CCC1: -161; -97
- C=CC[SiH2]OC + Br (hydrogen bromide) = CO[SiH2]CCCBr: -69; -20
- C=CC[SiH2]OC + BrBr (bromine) = CO[SiH2]CC(Br)CBr: -122; -72